Heats of reaction (calculated, gas phase, 298.15 K, ±0.6 kcal/mol)

reaction,type,reaction enthalpy (kcal/mol),Gibbs energy of reaction (kcal/mol)
Oc1ccccc1Br + O[N+](=O)[O-] -> O=[N+]([O-])c1cccc(O)c1Br + O,nitration of the aromatic ring with nitric acid,-23.4,-22.0
Oc1ccccc1Br + ClCl -> Oc1cc(Cl)ccc1Br + Cl,chlorination of the aromatic ring,-28.7,-28.2
Oc1ccccc1Br + ClCl -> Oc1c(Cl)cccc1Br + Cl,chlorination of the aromatic ring,-27.0,-26.5
Oc1ccccc1Br + O[N+](=O)[O-] -> O=[N+]([O-])c1ccc(O)c(Br)c1 + O,nitration of the aromatic ring with nitric acid,-29.9,-28.6
Oc1ccccc1Br + Cl -> Oc1ccccc1Cl + Br,exchange of bromine for chlorine,1.3,1.3
COOC(C)CCN + C -> CCCN + CCOOC,exchange of groups with methane,6.7,3.8
COOC(C)CCN + C -> CCN + COOC(C)C,exchange of groups with methane,2.5,0.1
COOC(C)CCN + ClCl -> COOC(CCl)CCN + Cl,chlorination of a saturated carbon,-28.1,-27.6
COOC(C)CCN + ClCl -> CC(CCN)OOCCl + Cl,chlorination of a saturated carbon,-31.1,-30.3
COOC(C)CCN + [H][H] -> CC(O)CCN + CO,reduction of the peroxide with hydrogen,-70.5,-73.4